## Calculated conformers of COC(=O)OC(=O)c1cc(F)c(P(C)C)s1 (gas phase, atoms numbered as in the SMILES, hydrogens last, ±0.004 eV)

conformer: shape | energy above the lowest (eV)
1: C1-O2-C3-O4 -5°; O2-C3-O5-C6 -77°; C3-O5-C6-O7 -3°; O5-C6-C8-C9 -180°; C10-C12-P13-C14 -51° | 0.000
2: C1-O2-C3-O4 -5°; O2-C3-O5-C6 -77°; C3-O5-C6-O7 -4°; O5-C6-C8-C9 0°; C10-C12-P13-C14 -50° | 0.003
3: C1-O2-C3-O4 -5°; O2-C3-O5-C6 -81°; C3-O5-C6-O7 -2°; O5-C6-C8-C9 -1°; C10-C12-P13-C14 -177° | 0.004
4: C1-O2-C3-O4 -1°; O2-C3-O5-C6 146°; C3-O5-C6-O7 -25°; O5-C6-C8-C9 -3°; C10-C12-P13-C14 -171° | 0.007
5: C1-O2-C3-O4 -1°; O2-C3-O5-C6 145°; C3-O5-C6-O7 -25°; O5-C6-C8-C9 176°; C10-C12-P13-C14 -179° | 0.009